Enthalpies of homolysis of CCOc1cn[nH]n1, computed (isolated molecules, 298.15 K, from a machine-learned potential, ±1.9 kJ/mol):

| bond | radicals formed | enthalpy of homolysis (kJ/mol) |
| --- | --- | --- |
| C-O | [CH2]C + [O]c1cn[nH]n1 | 288 |
| C-C | [CH3] + [CH2]Oc1cn[nH]n1 | 377 |
| C-H | C[CH]Oc1cn[nH]n1 + [H] | 408 |
| N-H | CCOC1=N[N]N=C1 + [H] | 414 |
| C-H | [CH2]COc1cn[nH]n1 + [H] | 430 |
| C-O | CC[O] + [c]1cn[nH]n1 | 456 |
| C-H | CCOc1[c]n[nH]n1 + [H] | 506 |